Calculated deprotonation enthalpies (gas phase, 298.15 K, ±0.5 kcal/mol):

**CC(=O)OC(C)F**

| ion formed | atom | deprotonation enthalpy (kcal/mol) |
| --- | --- | --- |
| [CH2-]C(=O)OC(C)F | C | 364.2 |

**C#CC(CC)C(=O)NCF**

| ion formed | atom | deprotonation enthalpy (kcal/mol) |
| --- | --- | --- |
| C#C[C-](CC)C(=O)NCF | C | 348.9 |
| C#CC(CC)C(=O)[N-]CF | N | 350.4 |
| [C-]#CC(CC)C(=O)NCF | C | 363.1 |

**CSCNS(=O)(=O)c1cccc(C2CC2)c1**

| ion formed | atom | deprotonation enthalpy (kcal/mol) |
| --- | --- | --- |
| CSC[N-]S(=O)(=O)c1cccc(C2CC2)c1 | N | 338.3 |

**C=CCCC(=NO)c1ccc(C)cc1**

| ion formed | atom | deprotonation enthalpy (kcal/mol) |
| --- | --- | --- |
| C=CCCC(=N[O-])c1ccc(C)cc1 | O | 352.0 |

**CC(=O)OC1CC(N(C)C)CO1**

| ion formed | atom | deprotonation enthalpy (kcal/mol) |
| --- | --- | --- |
| [CH2-]C(=O)OC1CC(N(C)C)CO1 | C | 367.9 |

**CC(C)(C)C1CC(C(C)(C)C)C(=O)O1**

| ion formed | atom | deprotonation enthalpy (kcal/mol) |
| --- | --- | --- |
| CC(C)(C)[C-]1CC(C(C)(C)C)OC1=O | C | 365.8 |

**OB(O)CN=C=S**

| ion formed | atom | deprotonation enthalpy (kcal/mol) |
| --- | --- | --- |
| [O-]B(O)CN=C=S | O | 343.2 |

**Cc1cccc2cc(CO)[nH]c12**

| ion formed | atom | deprotonation enthalpy (kcal/mol) |
| --- | --- | --- |
| Cc1cccc2cc(CO)[n-]c12 | N | 341.4 |
| Cc1cccc2cc(C[O-])[nH]c12 | O | 358.2 |